Bonds broken and formed, computed (isolated molecules, 298.15 K, bond dissociation enthalpies in kJ/mol, ±2 kJ/mol)

CC(=S)OCC(F)F + ammonia, N -> CC(=S)OCN + FCF
Broken: C-C in CC(=S)OCC(F)F 385.6, N-H in ammonia, N 448.6
Formed: C-N in CC(=S)OCN 384.8, C-H in FCF 425.1
ΔH = 834.2 - 809.9 = 24.3 kJ/mol